Bonds broken and formed (computed, gas phase, 298.15 K, bond dissociation enthalpies in kcal/mol, from a machine-learned potential, ±0.5 kcal/mol):

CC(C[SiH3])OC(=O)CC=O + hydrogen peroxide, OO → CC(O)C[SiH3] + O=CCC(=O)OO: ΔH 0.4 kcal/mol
  broken: C-O in CC(C[SiH3])OC(=O)CC=O 90.8, O-O in hydrogen peroxide, OO 50.1
  formed: C-O in CC(O)C[SiH3] 93.8, O-O in O=CCC(=O)OO 46.7